Calculated electron affinities of radicals (gas phase, 298.15 K, ±0.5 kcal/mol)

{"radical": "[O]C1=CC(=O)OC1=O", "anion": "O=C1C=C([O-])C(=O)O1", "electron_affinity_kcal_per_mol": 92.7}